Enthalpies of isomers, computed (gas phase, 298.15 K, from a machine-learned potential, ±0.3 kcal/mol)

**C10H14N4OS2**

{"isomer": "C1NCc2[nH]c(S[C@@]34CC[C@@H]3SCN4)nc2O1", "delta_h_relative_to_the_lowest_isomer_listed_kcal_per_mol": 0.0}
{"isomer": "C1NCc2[nH]c(S[C@@]34CC[C@H]3SCN4)nc2O1", "delta_h_relative_to_the_lowest_isomer_listed_kcal_per_mol": 21.6}

**C7H14N2O2**

{"isomer": "CC(C)(C)C/C=N/C[N+](=O)[O-]", "delta_h_relative_to_the_lowest_isomer_listed_kcal_per_mol": 0.0}
{"isomer": "CC(C)(C)C/C=N\\C[N+](=O)[O-]", "delta_h_relative_to_the_lowest_isomer_listed_kcal_per_mol": 3.5}

**C18H17N4OP**

{"isomer": "CP(C)/C=C\\c1[nH]ccc1/C(C#Cc1cc[nH]c1)=N/c1cnoc1", "delta_h_relative_to_the_lowest_isomer_listed_kcal_per_mol": 0.0}
{"isomer": "CP(C)/C=C/c1[nH]ccc1/C(C#Cc1cc[nH]c1)=N/c1cnoc1", "delta_h_relative_to_the_lowest_isomer_listed_kcal_per_mol": 0.7}
{"isomer": "CP(C)/C=C\\c1[nH]ccc1/C(C#Cc1cc[nH]c1)=N\\c1cnoc1", "delta_h_relative_to_the_lowest_isomer_listed_kcal_per_mol": 3.3}
{"isomer": "CP(C)/C=C/c1[nH]ccc1/C(C#Cc1cc[nH]c1)=N\\c1cnoc1", "delta_h_relative_to_the_lowest_isomer_listed_kcal_per_mol": 4.6}